**Vibrations, computed (isolated molecules, harmonic)**

C=C[C@@H](O/C=C\P(C)C)[N+](=O)[O-], C7H12NO3P:

Frequencies (harmonic, cm-1): 26, 33, 49, 66, 87, 105, 176, 190, 206, 212, 234, 244, 269, 328, 351, 450, 490, 565, 588, 642, 658, 693, 712, 730, 754, 815, 832, 898, 903, 912, 928, 970, 977, 998, 1018, 1032, 1097, 1235, 1238, 1302, 1316, 1319, 1330, 1370, 1393, 1408, 1452, 1465, 1467, 1478, 1481, 1629, 1673, 1697, 3029, 3035, 3060, 3119, 3121, 3128, 3144, 3157, 3164, 3184, 3203, 3262
Zero-point energy: 491 kJ/mol
Entropy at 298.15 K (vibrations below 60 cm^-1 counted as 60): 503.4 J/(mol K)
Rotational constants (GHz): 1.468, 0.440, 0.403

CS(=O)(=O)[C@@H](B(O)O)c1ccccc1, C8H11BO4S:

Frequencies (harmonic, cm-1): 39, 58, 66, 87, 116, 166, 201, 231, 263, 278, 287, 312, 356, 410, 452, 488, 500, 544, 562, 605, 625, 674, 709, 744, 754, 774, 786, 856, 859, 879, 939, 974, 982, 990, 1009, 1019, 1032, 1052, 1101, 1111, 1152, 1174, 1176, 1202, 1207, 1248, 1329, 1349, 1356, 1362, 1373, 1457, 1461, 1472, 1488, 1532, 1631, 1649, 3063, 3089, 3169, 3175, 3180, 3187, 3196, 3205, 3212, 3707, 3852
Zero-point energy: 506 kJ/mol
Entropy at 298.15 K (vibrations below 60 cm^-1 counted as 60): 484.9 J/(mol K)
Rotational constants (GHz): 0.892, 0.506, 0.417

CSCBr, C2H5BrS:

Frequencies (harmonic, cm-1): 107, 168, 214, 294, 578, 720, 777, 818, 980, 995, 1152, 1212, 1358, 1442, 1474, 1491, 3048, 3102, 3140, 3154, 3182
Zero-point energy: 176 kJ/mol
Entropy at 298.15 K (vibrations below 60 cm^-1 counted as 60): 329.2 J/(mol K)
Rotational constants (GHz): 8.569, 1.628, 1.467

O=CCOc1cccc(C=O)c1, C9H8O3:

Frequencies (harmonic, cm-1): 40, 67, 89, 106, 136, 194, 212, 263, 309, 379, 445, 450, 567, 568, 600, 657, 695, 763, 774, 802, 893, 914, 990, 995, 1013, 1019, 1075, 1095, 1108, 1110, 1174, 1195, 1255, 1296, 1308, 1361, 1367, 1416, 1418, 1486, 1488, 1524, 1644, 1649, 1754, 1794, 2941, 2963, 3024, 3074, 3184, 3200, 3213, 3220
Zero-point energy: 396 kJ/mol
Entropy at 298.15 K (vibrations below 60 cm^-1 counted as 60): 439.4 J/(mol K)
Rotational constants (GHz): 1.583, 0.506, 0.384

CC(C)[C@@H]1CCCCC[C@@H]1/C=N/O, C11H21NO:

Frequencies (harmonic, cm-1): 60, 75, 98, 123, 183, 187, 217, 226, 249, 258, 276, 288, 324, 346, 367, 391, 402, 444, 456, 495, 531, 565, 659, 767, 788, 844, 858, 882, 902, 933, 949, 967, 970, 977, 986, 1005, 1041, 1064, 1071, 1104, 1119, 1133, 1146, 1186, 1207, 1218, 1242, 1246, 1277, 1290, 1298, 1323, 1328, 1346, 1356, 1367, 1375, 1392, 1396, 1398, 1403, 1407, 1412, 1426, 1447, 1488, 1490, 1493, 1495, 1502, 1508, 1510, 1514, 1524, 1702, 2995, 3008, 3012, 3014, 3016, 3021, 3028, 3029, 3039, 3058, 3061, 3063, 3068, 3074, 3079, 3100, 3102, 3106, 3111, 3126, 3846
Zero-point energy: 815 kJ/mol
Entropy at 298.15 K (vibrations below 60 cm^-1 counted as 60): 481.8 J/(mol K)
Rotational constants (GHz): 1.009, 0.575, 0.446

CC(C)[C@@H]1CCCCC[C@@H]1/C=N\O, C11H21NO:

Frequencies (harmonic, cm-1): 39, 77, 83, 111, 162, 179, 211, 223, 232, 271, 293, 321, 344, 357, 392, 412, 426, 448, 491, 511, 567, 594, 697, 769, 805, 849, 856, 882, 901, 911, 920, 931, 960, 975, 981, 990, 1040, 1056, 1080, 1096, 1116, 1131, 1165, 1180, 1198, 1206, 1233, 1244, 1281, 1293, 1312, 1317, 1332, 1344, 1355, 1356, 1374, 1380, 1386, 1394, 1398, 1405, 1408, 1413, 1425, 1488, 1490, 1494, 1494, 1503, 1505, 1511, 1518, 1527, 1708, 2993, 3011, 3014, 3016, 3022, 3026, 3028, 3030, 3031, 3060, 3067, 3074, 3078, 3087, 3095, 3102, 3103, 3122, 3131, 3155, 3846
Zero-point energy: 816 kJ/mol
Entropy at 298.15 K (vibrations below 60 cm^-1 counted as 60): 481.3 J/(mol K)
Rotational constants (GHz): 0.889, 0.676, 0.442